**Computed conformers (gas phase, atoms numbered as in the SMILES, hydrogens last, machine-learned potential, ±0.1 kcal/mol)**

**C=CO[C@H](C=C)/C=C\Cl**

conformer	shape	relative energy (kcal/mol)
1	C1-C2-O3-C4 0°; C2-O3-C4-C5 -161°; O3-C4-C5-C6 -140°; O3-C4-C7-C8 -138°	0.00
2	C1-C2-O3-C4 0°; C2-O3-C4-C5 -165°; O3-C4-C5-C6 129°; O3-C4-C7-C8 -138°	0.00
3	C1-C2-O3-C4 2°; C2-O3-C4-C5 -80°; O3-C4-C5-C6 -142°; O3-C4-C7-C8 -143°	1.12
4	C1-C2-O3-C4 -170°; C2-O3-C4-C5 -169°; O3-C4-C5-C6 -4°; O3-C4-C7-C8 -125°	1.28
5	C1-C2-O3-C4 -168°; C2-O3-C4-C5 -166°; O3-C4-C5-C6 -141°; O3-C4-C7-C8 -125°	1.57

**C=CO[C@H](C=C)/C=C\N**

conformer	shape	relative energy (kcal/mol)
1	C1-C2-O3-C4 -170°; C2-O3-C4-C5 -168°; O3-C4-C5-C6 -127°; O3-C4-C7-C8 39°; C7-C8-N9-H19 -20°	0.00
2	C1-C2-O3-C4 0°; C2-O3-C4-C5 -167°; O3-C4-C5-C6 0°; O3-C4-C7-C8 44°; C7-C8-N9-H19 153°	0.24
3	C1-C2-O3-C4 178°; C2-O3-C4-C5 74°; O3-C4-C5-C6 6°; O3-C4-C7-C8 -52°; C7-C8-N9-H19 26°	0.25
4	C1-C2-O3-C4 -3°; C2-O3-C4-C5 -163°; O3-C4-C5-C6 -2°; O3-C4-C7-C8 -134°; C7-C8-N9-H19 18°	0.92
5	C1-C2-O3-C4 2°; C2-O3-C4-C5 -77°; O3-C4-C5-C6 134°; O3-C4-C7-C8 -6°; C7-C8-N9-H19 18°	1.26

**C=CO[C@H](C=C)/C=C\S(C)(=O)=O**

conformer	shape	relative energy (kcal/mol)
1	C1-C2-O3-C4 0°; C2-O3-C4-C5 -167°; O3-C4-C5-C6 -6°; O3-C4-C7-C8 -156°; C7-C8-S9-C10 -124°	0.00
2	C1-C2-O3-C4 2°; C2-O3-C4-C5 -162°; O3-C4-C5-C6 -131°; O3-C4-C7-C8 -145°; C7-C8-S9-C10 -86°	0.03
3	C1-C2-O3-C4 1°; C2-O3-C4-C5 -167°; O3-C4-C5-C6 -5°; O3-C4-C7-C8 -147°; C7-C8-S9-C10 -170°	0.22
4	C1-C2-O3-C4 6°; C2-O3-C4-C5 -82°; O3-C4-C5-C6 -9°; O3-C4-C7-C8 -157°; C7-C8-S9-C10 -115°	0.47
5	C1-C2-O3-C4 170°; C2-O3-C4-C5 -72°; O3-C4-C5-C6 126°; O3-C4-C7-C8 -158°; C7-C8-S9-C10 -96°	0.96

**C=CO[C@H](C=C)/C=C/[S@@](C)=O**

conformer	shape	relative energy (kcal/mol)
1	C1-C2-O3-C4 -8°; C2-O3-C4-C5 -156°; O3-C4-C5-C6 3°; O3-C4-C7-C8 4°; C7-C8-S9-C10 -117°	0.00
2	C1-C2-O3-C4 -9°; C2-O3-C4-C5 -154°; O3-C4-C5-C6 -125°; O3-C4-C7-C8 6°; C7-C8-S9-C10 -120°	0.12
3	C1-C2-O3-C4 -171°; C2-O3-C4-C5 -158°; O3-C4-C5-C6 -125°; O3-C4-C7-C8 7°; C7-C8-S9-C10 -120°	0.86
4	C1-C2-O3-C4 0°; C2-O3-C4-C5 -163°; O3-C4-C5-C6 123°; O3-C4-C7-C8 -132°; C7-C8-S9-C10 -116°	1.13

**C=CO[C@H](C=C)/C=C\c1ccc(F)cc1**

conformer	shape	relative energy (kcal/mol)
1	C1-C2-O3-C4 0°; C2-O3-C4-C5 -162°; O3-C4-C5-C6 0°; O3-C4-C7-C8 -131°; C7-C8-C9-C10 -42°	0.00
2	C1-C2-O3-C4 -1°; C2-O3-C4-C5 -78°; O3-C4-C5-C6 133°; O3-C4-C7-C8 -99°; C7-C8-C9-C10 -143°	0.47
3	C1-C2-O3-C4 4°; C2-O3-C4-C5 -81°; O3-C4-C5-C6 -8°; O3-C4-C7-C8 -100°; C7-C8-C9-C10 -144°	0.55
4	C1-C2-O3-C4 177°; C2-O3-C4-C5 -77°; O3-C4-C5-C6 -5°; O3-C4-C7-C8 -97°; C7-C8-C9-C10 -141°	1.32

**C=CO[C@H](/C=C/B(O)O)B(O)O**

conformer	shape	relative energy (kcal/mol)
1	C1-C2-O3-C4 1°; C2-O3-C4-C5 -71°; O3-C4-C5-C6 157°; C5-C6-B7-O8 179°; C6-B7-O8-H19 0°	0.00
2	C1-C2-O3-C4 2°; C2-O3-C4-C5 -72°; O3-C4-C5-C6 152°; C5-C6-B7-O8 0°; C6-B7-O8-H19 179°	3.08
3	C1-C2-O3-C4 2°; C2-O3-C4-C5 -73°; O3-C4-C5-C6 150°; C5-C6-B7-O8 -11°; C6-B7-O8-H19 -3°	3.91
4	C1-C2-O3-C4 176°; C2-O3-C4-C5 -66°; O3-C4-C5-C6 144°; C5-C6-B7-O8 1°; C6-B7-O8-H19 -180°	4.61
5	C1-C2-O3-C4 -178°; C2-O3-C4-C5 -67°; O3-C4-C5-C6 145°; C5-C6-B7-O8 -179°; C6-B7-O8-H19 -180°	4.62